Heart of single atoms of Mg, Mg20, calculated:

Start (Å):
Mg -0.04 2.28 0.05
Mg 0.97 4.16 -0.13
Mg 2.88 5.23 -0.12
Mg 4.98 5.10 0.06
Mg 6.66 3.74 0.08
Mg 7.27 1.67 0.02
Mg 6.49 -0.46 -0.01
Mg 5.18 -2.07 -0.03
Mg 3.51 -3.64 -0.03
Mg 1.83 -4.98 0.07
Mg 0.56 -6.73 0.08
Mg -1.95 -5.07 0.09
Mg -3.60 -3.64 0.03
Mg -5.14 -2.09 0.06
Mg -6.47 -0.34 0.04
Mg -7.27 1.71 -0.08
Mg -6.66 3.66 0.15
Mg -5.03 5.14 -0.00
Mg -2.81 5.30 -0.07
Mg -0.87 4.20 0.04

Relaxed: Mg20
Energy released: 720 kcal/mol, ±2%

Heated to 2200 K, 1.5 ps at each temperature: Mg4, Mg3 and 13 Mg

Pair of linked rings of single atoms of S and Zn, Zn12S12:

Start (Å):
Zn 4.48 -0.02 -0.02
S 3.61 2.12 0.02
Zn 2.06 3.46 -0.03
Zn -0.01 4.21 -0.08
Zn -2.15 3.79 0.00
S -3.66 2.12 -0.09
S -4.09 0.04 -0.02
Zn -3.71 -2.00 -0.07
Zn -2.17 -3.73 -0.03
S 0.08 -4.21 0.03
S 2.09 -3.52 0.03
Zn 3.64 -2.07 -0.08
S 8.78 0.11 0.08
S 8.03 -0.01 2.03
Zn 6.32 -0.08 3.59
S 4.34 -0.02 4.23
Zn 2.17 0.02 3.75
S 0.74 -0.04 2.06
S 0.21 0.07 -0.06
Zn 0.77 -0.09 -1.96
Zn 2.11 -0.05 -3.81
Zn 4.32 0.03 -4.18
S 6.40 -0.00 -3.48
S 7.95 0.10 -2.18

Relaxed: Zn12S12
Energy released: 390 kcal/mol, ±2%

Relaxed positions (Å):
Zn (5.07, -1.01, 0.78); S (4.64, 2.56, -0.65); Zn (2.68, 2.63, 0.67); Zn (0.36, 2.25, 0.38); Zn (-1.97, 2.26, -0.28); S (-3.06, 0.69, -2.12); S (-3.59, 0.53, -0.07); Zn (-1.79, -0.82, 0.53); Zn (-0.80, -2.65, -0.56); S (0.61, -4.16, -1.33); S (2.05, -2.64, -1.52); Zn (2.60, -1.46, 0.36); S (7.85, 0.59, -0.44); S (7.02, 0.15, 1.45); Zn (5.42, 1.82, 1.34); S (3.76, 2.13, 2.85); Zn (3.21, 0.04, 2.35); S (1.18, -1.06, 2.23); S (-0.33, 0.37, 1.89); Zn (-0.84, 0.23, -2.06); Zn (1.47, -0.33, -1.80); Zn (3.78, 0.54, -1.30); S (5.45, -1.31, -1.50); S (7.53, -1.10, -1.48)

Heated to 2200 K, 1.5 ps at each temperature: Zn9S10, S2 and 3 Zn

Spider of single atoms of H, O and Si, Si13H12O13:

Start (Å):
Si (1.45, -0.04, 0.02); O (0.90, 1.13, -0.07); Si (-1.15, 0.58, -0.02); O (-1.17, -0.61, -0.02); H (-0.31, -1.33, -0.03); Si (0.87, -1.11, 0.08); O (2.41, 1.06, 0.63); H (3.55, 1.48, 1.11); Si (4.30, 1.83, 0.05); O (5.14, 2.06, -1.04); H (1.25, 2.51, 0.72); Si (1.40, 3.55, 1.09); O (1.72, 4.29, 0.07); H (2.14, 5.24, -0.96); Si (-1.01, 2.41, 0.68); O (-1.49, 3.54, 1.18); H (-1.88, 4.36, 0.04); Si (-2.12, 5.18, -0.98); O (-2.42, 0.99, 0.62); H (-3.57, 1.48, 1.04); Si (-4.36, 1.87, -0.00); O (-5.19, 2.05, -0.94); H (-2.38, -0.98, 0.60); Si (-3.63, -1.48, 1.02); O (-4.28, -1.77, 0.04); H (-5.13, -2.12, -0.89); Si (-1.11, -2.49, 0.63); O (-1.54, -3.54, 1.02); H (-1.77, -4.33, 0.14); Si (-2.04, -5.21, -0.84); O (1.08, -2.50, 0.66); H (1.42, -3.50, 1.23); Si (1.86, -4.40, 0.05); O (2.24, -5.04, -0.96); H (2.51, -1.03, 0.69); Si (3.52, -1.45, 1.01); O (4.36, -1.70, 0.00); H (5.23, -2.09, -0.89)

Relaxed: Si13H11O13 and H
Energy released: 12911 kJ/mol, ±2%

Heated to 2200 K, 1.5 ps at each temperature: Si13H12O13

Tree of single atoms of C and H, C6H6:

Start (Å):
H 0.05 -0.06 -0.02
C 0.02 0.99 -0.02
H -0.05 2.10 -0.01
C 0.03 3.04 -0.06
H 0.03 4.00 0.00
C 0.01 5.01 0.07
H -2.24 2.21 0.08
C -1.07 1.85 0.09
H 1.00 1.78 0.04
C 2.14 2.14 0.10
H -1.48 3.98 0.02
C 1.46 3.93 0.02

Relaxed: C2H4 and C4H2
Energy released: 31.5 eV, ±2%

Relaxed positions (Å):
H (-0.49, -0.26, -0.05); C (-0.65, 0.81, -0.02); H (0.23, 1.44, -0.01); C (0.63, 4.40, 0.10); H (-1.40, 5.42, 0.20); C (-0.45, 4.94, 0.15); H (-2.75, 0.70, -0.02); C (-1.87, 1.33, -0.01); H (3.88, 2.78, -0.07); C (2.93, 3.25, -0.01); H (-2.02, 2.40, 0.02); C (1.85, 3.79, 0.04)

Tree of single atoms of O and P, P6O6:

Start (Å):
O (-0.04, 0.02, 0.01); P (0.01, 1.71, -0.03); O (-0.09, 3.46, 0.05); P (-0.03, 5.07, 0.06); O (-0.03, 6.76, 0.05); P (-0.05, 8.50, 0.12); O (-3.67, 3.69, -0.03); P (-1.87, 2.98, -0.05); O (1.89, 2.99, 0.06); P (3.60, 3.71, 0.01); O (-2.41, 6.68, -0.11); P (2.50, 6.59, -0.03)

Relaxed: P5O5 and PO
Energy released: 2183 kJ/mol, ±2%

Relaxed positions (Å):
O (1.60, 0.07, 1.26); P (0.70, 0.70, 0.30); O (-1.74, 4.84, -1.10); P (-0.76, 5.78, -0.32); O (1.47, 8.21, 0.87); P (0.24, 9.02, 0.81); O (-1.86, 2.71, 0.38); P (-1.76, 3.10, -1.03); O (1.34, 2.18, -0.07); P (0.76, 3.33, -1.08); O (-1.30, 7.09, 0.02); P (1.13, 5.12, 0.07)

Heated to 2200 K, 1.5 ps at each temperature: P4O3 and P2O3

Tree of single atoms of S and Zn, Zn7S5:

Start (Å):
Zn -0.01 0.01 0.03
S -0.04 2.24 0.01
S 0.10 4.51 0.04
Zn 0.04 6.82 0.00
Zn -0.00 8.98 -0.07
Zn -0.10 11.34 0.02
S -4.83 4.89 0.01
S -2.40 4.05 0.02
Zn 2.53 4.01 0.01
Zn 4.84 4.87 0.04
S -3.26 8.88 -0.02
Zn 3.29 8.78 0.09

Relaxed: Zn7S5
Energy released: 290 kcal/mol, ±2%

Relaxed positions (Å):
Zn 3.18 3.19 -0.85
S 1.90 1.54 -0.12
S -0.47 4.41 1.97
Zn -1.61 5.74 0.34
Zn -1.14 8.02 -0.59
Zn 1.36 8.34 0.35
S -3.50 7.81 -1.02
S -3.82 5.95 -0.39
Zn 0.63 2.99 0.78
Zn 2.63 5.51 -0.38
S 0.28 9.68 -0.98
Zn 0.71 6.21 1.08

Heated to 2200 K, 1.5 ps at each temperature: Zn6S5 and Zn